# Acidities (computed, gas phase, 298.15 K, from a machine-learned potential, ±0.03 eV)

## O=C1OC(S)CC1Cc1ccccc1

ion formed: atom; deprotonation enthalpy (eV)
O=C1OC([S-])CC1Cc1ccccc1: S; 14.552
O=C1OC(S)C[C-]1Cc1ccccc1: C; 15.470

## CC(=O)Oc1cc(C(C)C)oc1CN

[CH2-]C(=O)Oc1cc(C(C)C)oc1CN: C; 15.619
CC(=O)Oc1cc(C(C)C)oc1C[NH-]: N; 17.009

## Sc1cc2cccc(-c3ccccc3)c2[nH]1

[S-]c1cc2cccc(-c3ccccc3)c2[nH]1: S; 14.282
Sc1cc2cccc(-c3ccccc3)c2[n-]1: N; 14.748

## CCC1CCC(=O)C(C2CC2)C1

CCC1CCC(=O)[C-](C2CC2)C1: C; 15.818
CCC1C[CH-]C(=O)C(C2CC2)C1: C; 15.924

## CC(=O)Oc1cc(S(C)(=O)=O)cc(C(C)(C)C)n1

[CH2-]C(=O)Oc1cc(S(C)(=O)=O)cc(C(C)(C)C)n1: C; 15.225
[CH2-]S(=O)(=O)c1cc(OC(C)=O)nc(C(C)(C)C)c1: C; 15.405

## O=CCOC(=O)NCc1ccccc1

O=CCOC(=O)[N-]Cc1ccccc1: N; 15.102
O=C[CH-]OC(=O)NCc1ccccc1: C; 15.374

## C=CCC(C=C)NC=C

C=CCC(C=C)[N-]C=C: N; 15.885

## CC(=O)c1cccc(C=CCS(C)(=O)=O)c1

CC(=O)c1cccc(C=C[CH-]S(C)(=O)=O)c1: C; 14.781
[CH2-]C(=O)c1cccc(C=CCS(C)(=O)=O)c1: C; 15.424
[CH2-]S(=O)(=O)CC=Cc1cccc(C(C)=O)c1: C; 15.486

## C=C(S)COC=CC#CC

C=C([S-])COC=CC#CC: S; 14.601

## COc1c[nH]c2cc(-c3ccccc3)ccc12

COc1c[n-]c2cc(-c3ccccc3)ccc12: N; 15.015

## CS(=O)(=O)OCc1ccc(C(F)(F)F)cc1

[CH2-]S(=O)(=O)OCc1ccc(C(F)(F)F)cc1: C; 15.430